Heats of reaction (computed, gas phase, 298.15 K, machine-learned potential, ±2 kJ/mol)

| reaction | type | heat of reaction (kJ/mol) | Gibbs energy of reaction (kJ/mol) |
| --- | --- | --- | --- |
| N#Cc1ccno1 + methane, C → hydrogen cyanide, C#N + Cc1ccno1 | exchange of groups with methane | 0 | -3 |
| N#Cc1ccno1 + chlorine, ClCl → N#Cc1cc(Cl)no1 + hydrogen chloride, Cl | chlorination of the aromatic ring | -104 | -102 |
| N#Cc1ccno1 + water, O → NC(=O)c1ccno1 | addition of water to the C≡N bond | -99 | -53 |
| N#Cc1ccno1 + nitric acid, O[N+](=O)[O-] → N#Cc1oncc1[N+](=O)[O-] + water, O | nitration of the aromatic ring with nitric acid | -79 | -75 |